A relaxed molecule, computed positions (Å). Atoms in the order of the SMILES, hydrogens last

N#Cc1ccc([C@@H]2C=C([C@@H]3CO3)C2)cc1

Bonds of each atom but hydrogen, with their lengths:
N1: C2 1.158
C2: N1 1.158, C3 1.434
C3: C2 1.434, C4 1.395, C15 1.398
C4: C3 1.395, C5 1.389, H16 1.080
C5: C4 1.389, C6 1.393, H17 1.081
C6: C5 1.393, C7 1.500, C14 1.398
C7: C6 1.500, C8 1.518, C13 1.574, H18 1.090
C8: C7 1.518, C9 1.342, H19 1.081
C9: C8 1.342, C10 1.463, C13 1.513
C10: C9 1.463, C11 1.466, O12 1.436, H20 1.084
C11: C10 1.466, O12 1.424, H21 1.082, H22 1.083
O12: C10 1.436, C11 1.424
C13: C7 1.574, C9 1.513, H23 1.088, H24 1.090
C14: C6 1.398, C15 1.385, H25 1.082
C15: C3 1.398, C14 1.385, H26 1.080

Double bond: C8=C9
Triple bond: N1#C2
Aromatic bonds: C3:C4, C3:C15, C4:C5, C5:C6, C6:C14, C14:C15

Positions:
N1 -3.583 -1.939 -4.560
C2 -3.029 -1.418 -3.687
C3 -2.341 -0.775 -2.605
C4 -3.005 0.164 -1.816
C5 -2.330 0.782 -0.771
C6 -0.998 0.478 -0.497
C7 -0.283 1.127 0.651
C8 1.170 1.516 0.449
C9 1.629 0.697 1.408
C10 2.953 0.408 1.960
C11 3.266 -0.918 2.501
O12 2.995 0.172 3.376
C13 0.261 0.159 1.767
C14 -0.344 -0.461 -1.300
C15 -1.004 -1.087 -2.344
H16 -4.037 0.404 -2.024
H17 -2.846 1.510 -0.161
H18 -0.897 1.929 1.062
H19 1.642 2.210 -0.232
H20 3.772 1.013 1.588
H21 4.292 -1.261 2.496
H22 2.503 -1.686 2.480
H23 -0.081 0.382 2.776
H24 0.093 -0.895 1.547
H25 0.694 -0.696 -1.104
H26 -0.496 -1.812 -2.963